**Geometry and vibrations, calculated (gas phase, Å, at the energy minimum)**

C1CO[C@@H]2CNC[C@@H]3COC[C@@H]3C[C@H]2C1, C12H21NO2:

Harmonic vibrations (cm^-1): 75, 95, 124, 132, 166, 209, 237, 261, 282, 316, 340, 368, 386, 402, 428, 455, 515, 542, 598, 622, 649, 719, 763, 813, 817, 870, 881, 899, 918, 923, 938, 943, 963, 995, 1002, 1012, 1050, 1054, 1076, 1079, 1110, 1119, 1130, 1145, 1162, 1167, 1187, 1200, 1211, 1220, 1231, 1246, 1257, 1263, 1284, 1306, 1308, 1318, 1330, 1338, 1353, 1357, 1363, 1378, 1379, 1386, 1395, 1408, 1417, 1419, 1427, 1431, 1483, 1486, 1490, 1494, 1509, 1510, 1511, 1526, 1537, 2959, 2970, 2972, 2992, 2996, 3008, 3016, 3018, 3027, 3029, 3037, 3048, 3057, 3070, 3073, 3079, 3087, 3099, 3106, 3129, 3567
Zero-point energy: 205.9 kcal/mol
Entropy at 298.15 K (vibrations below 60 cm^-1 counted as 60): 461.4 J/(mol K)
Rotational constants (GHz): 1.109, 0.436, 0.347

36
C12H21NO2
H 2.36 1.67 0.92
H 0.49 3.24 -0.87
H 0.28 -0.08 -2.32
H -0.36 -3.03 1.65
C 1.38 0.52 -0.59
H 1.74 -0.39 -0.09
C -0.86 -0.80 -0.67
O 2.14 2.40 -1.77
C -1.06 -0.65 0.83
C -1.18 -3.28 -0.33
H 0.47 2.91 1.87
O -1.89 -1.69 1.34
H 2.05 3.73 -0.19
C -0.32 -2.20 -0.97
H 0.46 1.21 2.25
C -1.33 -2.98 1.15
H -0.73 -4.27 -0.46
C 0.32 1.92 1.43
H -0.49 1.20 -1.41
H -0.27 -2.34 -2.06
H 3.44 0.91 -1.15
H -1.87 0.53 2.38
H -2.74 0.64 0.84
H -1.58 2.63 1.21
H -2.01 -3.68 1.64
H -0.08 -0.74 1.32
H 2.40 0.53 -2.54
C -1.75 0.62 1.29
H 0.70 -2.28 -0.59
H -1.85 -0.71 -1.13
N -1.04 1.83 0.91
C 0.05 0.27 -1.31
C 1.49 2.89 -0.60
C 1.40 1.73 0.38
H -2.17 -3.30 -0.79
C 2.44 1.02 -1.57

CC(C)(C)[C@@H]1CN([N+](=O)[O-])CCO1, C8H16N2O3:

Harmonic vibrations (cm^-1): 47, 70, 104, 132, 145, 217, 244, 254, 263, 272, 291, 313, 342, 355, 376, 399, 457, 491, 544, 558, 605, 706, 789, 804, 850, 882, 925, 952, 956, 964, 974, 1000, 1008, 1041, 1070, 1106, 1119, 1144, 1163, 1227, 1234, 1259, 1286, 1290, 1305, 1324, 1344, 1350, 1385, 1393, 1402, 1404, 1418, 1430, 1433, 1487, 1494, 1494, 1498, 1501, 1510, 1513, 1518, 1530, 1615, 2967, 3008, 3024, 3029, 3029, 3032, 3040, 3102, 3106, 3107, 3113, 3122, 3128, 3133, 3153, 3168
Zero-point energy: 157.0 kcal/mol
Entropy at 298.15 K (vibrations below 60 cm^-1 counted as 60): 468.9 J/(mol K)
Rotational constants (GHz): 1.484, 0.503, 0.416

29
C8H16N2O3
H 0.43 1.95 1.56
C -0.46 -0.17 -2.34
H -0.82 -1.21 -2.38
H 1.39 0.90 -2.58
H 1.34 -0.68 -3.40
C -0.44 -0.48 2.47
H -0.60 -1.55 2.36
H 1.58 -0.90 0.73
H 0.62 -0.31 2.64
H -1.16 2.18 2.28
O -0.86 0.43 -1.13
N 3.00 -0.98 -1.42
H -0.66 -1.34 -0.10
H -0.95 2.34 0.53
H -2.88 0.66 0.32
C -0.63 1.78 1.41
C -2.48 0.12 1.17
H -0.93 0.39 -3.15
O 3.48 -1.01 -2.54
C -0.96 0.30 1.26
H -2.74 -0.93 1.07
C 1.18 -0.26 -0.05
N 1.62 -0.79 -1.34
H 1.55 0.76 0.09
C -0.35 -0.29 -0.02
C 1.04 -0.14 -2.51
H -2.94 0.50 2.08
O 3.60 -1.13 -0.38
H -0.97 -0.15 3.37

CC(=O)NNC(=S)NCC(=O)O, C5H9N3O3S:

Harmonic vibrations (cm^-1): 35, 54, 65, 70, 86, 96, 168, 245, 289, 292, 312, 366, 434, 478, 499, 517, 524, 578, 600, 616, 638, 654, 682, 707, 827, 838, 877, 997, 1036, 1064, 1160, 1175, 1190, 1259, 1306, 1324, 1341, 1368, 1419, 1435, 1449, 1456, 1478, 1496, 1530, 1574, 1789, 1827, 3050, 3082, 3122, 3141, 3177, 3579, 3595, 3598, 3772
Zero-point energy: 100.5 kcal/mol
Entropy at 298.15 K (vibrations below 60 cm^-1 counted as 60): 480.1 J/(mol K)
Rotational constants (GHz): 1.152, 0.531, 0.432

21
C5H9N3O3S
H 0.22 2.92 -0.83
C 0.82 2.02 -0.71
S 2.63 -0.02 0.66
O 1.46 1.91 -2.97
H -0.32 -2.80 0.44
C 0.78 1.26 -2.02
H 0.84 -1.34 2.15
H -1.83 -2.75 -0.49
H -1.46 -0.20 2.74
C 1.03 0.26 0.94
O 0.19 0.22 -2.21
H -0.62 -1.44 -0.64
C -1.80 -1.43 1.15
H 1.39 1.39 -3.78
H -0.70 1.20 0.52
O -2.97 -1.57 1.43
N 0.34 -0.52 1.84
N -1.04 -0.52 1.88
N 0.30 1.24 0.38
C -1.09 -2.15 0.04
H 1.84 2.31 -0.51